**Calculated vibrations of CC(=O)Nc1cc2c([nH]1)C[C@H](P(C)C)CCC2, C13H21N2OP (gas phase, harmonic)**

Frequencies (harmonic, cm-1): 29, 45, 51, 58, 72, 92, 104, 140, 181, 186, 206, 222, 239, 247, 278, 286, 303, 315, 326, 344, 399, 406, 460, 478, 485, 571, 595, 622, 644, 681, 687, 694, 717, 724, 767, 797, 817, 825, 832, 847, 878, 894, 908, 958, 964, 969, 988, 1016, 1052, 1059, 1061, 1084, 1112, 1131, 1170, 1171, 1199, 1224, 1251, 1265, 1274, 1310, 1313, 1321, 1331, 1344, 1368, 1386, 1390, 1404, 1408, 1455, 1464, 1472, 1475, 1479, 1480, 1483, 1486, 1488, 1496, 1502, 1508, 1532, 1609, 1662, 1725, 2993, 3007, 3012, 3016, 3021, 3021, 3023, 3058, 3066, 3067, 3072, 3073, 3109, 3110, 3129, 3132, 3140, 3150, 3238, 3607, 3666
Zero-point energy: 204.4 kcal/mol
Entropy at 298.15 K (vibrations below 60 cm^-1 counted as 60): 581.5 J/(mol K)
Rotational constants (GHz): 0.728, 0.211, 0.171